**Computed tautomeric equilibria (isolated molecules, 298.15 K, machine-learned potential, ±0.4 kcal/mol)**

tautomer A: tautomer B, ΔH (A to B) (kcal/mol), ΔG (A to B) (kcal/mol), B at equilibrium (%)
NC(=O)C=C(O)NCO: NC(=O)CC(=O)NCO, -8.6, -9.3, >99
NC(=O)CC(O)=NCO: NC(=O)CC(=O)NCO, -14.5, -14.2, >99
NC(O)=CC(O)=NCO: NC(=O)CC(=O)NCO, -21.6, -23.1, >99
N=C(O)CC(O)=NCO: NC(=O)CC(=O)NCO, -26.3, -27.0, >99
CC(O)=CC1CSCS1: CC(=O)CC1CSCS1, -11.3, -11.4, >99
C=C(O)CC1CSCS1: CC(=O)CC1CSCS1, -11.9, -12.5, >99
CC=NC=CO: CC=NCC=O, 0.2, -0.7, 76